Conformers, calculated (gas phase, atoms numbered as in the SMILES, hydrogens last, from a machine-learned potential, ±0.4 kJ/mol)

C=CC/C=C\COC(F)(F)F:

conformer	shape	ΔE (kJ/mol)
1	C1-C2-C3-C4 -10°; C2-C3-C4-C5 98°; C4-C5-C6-O7 120°; C5-C6-O7-C8 174°; C6-O7-C8-F9 59°	0.0
2	C1-C2-C3-C4 -116°; C2-C3-C4-C5 -115°; C4-C5-C6-O7 117°; C5-C6-O7-C8 174°; C6-O7-C8-F9 179°	1.0
3	C1-C2-C3-C4 -116°; C2-C3-C4-C5 -109°; C4-C5-C6-O7 -119°; C5-C6-O7-C8 -179°; C6-O7-C8-F9 180°	1.1
4	C1-C2-C3-C4 -13°; C2-C3-C4-C5 106°; C4-C5-C6-O7 -131°; C5-C6-O7-C8 179°; C6-O7-C8-F9 60°	1.1
5	C1-C2-C3-C4 122°; C2-C3-C4-C5 -99°; C4-C5-C6-O7 -118°; C5-C6-O7-C8 179°; C6-O7-C8-F9 180°	2.1

C=CC/C=C/Cc1ccc(C(F)(F)F)cc1:

conformer	shape	ΔE (kJ/mol)
1	C1-C2-C3-C4 -118°; C2-C3-C4-C5 -115°; C4-C5-C6-C7 -117°; C5-C6-C7-C8 -116°; C9-C10-C11-F12 -102°	0.0
2	C1-C2-C3-C4 -117°; C2-C3-C4-C5 -115°; C4-C5-C6-C7 -117°; C5-C6-C7-C8 -107°; C9-C10-C11-F12 -113°	0.3
3	C1-C2-C3-C4 7°; C2-C3-C4-C5 -118°; C4-C5-C6-C7 -2°; C5-C6-C7-C8 -88°; C9-C10-C11-F12 -152°	0.5
4	C1-C2-C3-C4 -117°; C2-C3-C4-C5 -118°; C4-C5-C6-C7 116°; C5-C6-C7-C8 -63°; C9-C10-C11-F12 40°	0.5
5	C1-C2-C3-C4 -119°; C2-C3-C4-C5 -116°; C4-C5-C6-C7 1°; C5-C6-C7-C8 -89°; C9-C10-C11-F12 -30°	0.6

C=CC/C=C\Cc1ccc(C(F)(F)F)cc1:

conformer	shape	ΔE (kJ/mol)
1	C1-C2-C3-C4 8°; C2-C3-C4-C5 -107°; C4-C5-C6-C7 113°; C5-C6-C7-C8 107°; C9-C10-C11-F12 142°	0.0
2	C1-C2-C3-C4 11°; C2-C3-C4-C5 -107°; C4-C5-C6-C7 115°; C5-C6-C7-C8 101°; C9-C10-C11-F12 29°	0.2
3	C1-C2-C3-C4 124°; C2-C3-C4-C5 -107°; C4-C5-C6-C7 112°; C5-C6-C7-C8 -64°; C9-C10-C11-F12 84°	1.5
4	C1-C2-C3-C4 10°; C2-C3-C4-C5 -99°; C4-C5-C6-C7 -109°; C5-C6-C7-C8 -134°; C9-C10-C11-F12 -53°	2.5
5	C1-C2-C3-C4 -117°; C2-C3-C4-C5 -116°; C4-C5-C6-C7 116°; C5-C6-C7-C8 -82°; C9-C10-C11-F12 -44°	3.5

C=CC/C=C\Cc1cccs1:

conformer	shape	ΔE (kJ/mol)
1	C1-C2-C3-C4 10°; C2-C3-C4-C5 -108°; C4-C5-C6-C7 119°; C5-C6-C7-C8 120°	0.0
2	C1-C2-C3-C4 11°; C2-C3-C4-C5 -104°; C4-C5-C6-C7 -107°; C5-C6-C7-C8 -133°	0.7
3	C1-C2-C3-C4 11°; C2-C3-C4-C5 -104°; C4-C5-C6-C7 115°; C5-C6-C7-C8 -79°	1.5
4	C1-C2-C3-C4 -117°; C2-C3-C4-C5 -114°; C4-C5-C6-C7 -108°; C5-C6-C7-C8 -129°	1.5
5	C1-C2-C3-C4 -115°; C2-C3-C4-C5 -110°; C4-C5-C6-C7 -107°; C5-C6-C7-C8 29°	2.2

C=CC/C=C\OC(C)=O:

conformer	shape	ΔE (kJ/mol)
1	C1-C2-C3-C4 -116°; C2-C3-C4-C5 -117°; C4-C5-O6-C7 -180°; C5-O6-C7-C8 180°	0.0
2	C1-C2-C3-C4 9°; C2-C3-C4-C5 -115°; C4-C5-O6-C7 177°; C5-O6-C7-C8 -180°	0.1
3	C1-C2-C3-C4 -9°; C2-C3-C4-C5 110°; C4-C5-O6-C7 179°; C5-O6-C7-C8 180°	0.1
4	C1-C2-C3-C4 -10°; C2-C3-C4-C5 112°; C4-C5-O6-C7 -179°; C5-O6-C7-C8 -179°	0.2

C=CC/C=C/SC:

conformer	shape	ΔE (kJ/mol)
1	C1-C2-C3-C4 -116°; C2-C3-C4-C5 -111°; C4-C5-S6-C7 144°	0.0
2	C1-C2-C3-C4 -118°; C2-C3-C4-C5 -121°; C4-C5-S6-C7 -144°	0.1
3	C1-C2-C3-C4 -9°; C2-C3-C4-C5 120°; C4-C5-S6-C7 147°	0.3
4	C1-C2-C3-C4 -116°; C2-C3-C4-C5 15°; C4-C5-S6-C7 176°	2.3